# Calculated proton affinities (isolated molecules, 298.15 K, machine-learned potential, ±0.5 kcal/mol)

## COc1cccc(C#CC2CCNC(N)C2C(C)=O)c1

ion formed,atom,proton affinity (kcal/mol)
COc1cccc(C#CC2CC[NH2+]C(N)C2C(C)=O)c1,N,235.8
COc1cccc(C#CC2CCNC([NH3+])C2C(C)=O)c1,N,230.5
C[OH+]c1cccc(C#CC2CCNC(N)C2C(C)=O)c1,O,189.2

## CSN1CCN(C(C)C)CC1

ion formed,atom,proton affinity (kcal/mol)
CSN1CC[NH+](C(C)C)CC1,N,232.5
CS[NH+]1CCN(C(C)C)CC1,N,223.6
C[SH+]N1CCN(C(C)C)CC1,S,206.3

## C=CCC(=O)CC(C)(C)C

ion formed,atom,proton affinity (kcal/mol)
C=CCC(=[OH+])CC(C)(C)C,O,206.0

## CCC1CC(N(C)C)CO1

ion formed,atom,proton affinity (kcal/mol)
CCC1CC([NH+](C)C)CO1,N,229.9
CCC1CC(N(C)C)C[OH+]1,O,202.4

## O=S(=O)(NC1CCCC1)c1cccc2ccccc12

ion formed,atom,proton affinity (kcal/mol)
O=S(=[OH+])(NC1CCCC1)c1cccc2ccccc12,O,202.9